# Isomers (computed, gas phase, 298.15 K)

## C6H8ClNO (±1.7 kJ/mol)

isomer,enthalpy above the lowest of these (kJ/mol)
CC(=O)NC#CCCCl,112.4
C#CCC[C@@H](Cl)C(N)=O,81.1
CC(C)c1coc(Cl)n1,21.6
COCc1ccc(Cl)[nH]1,62.2
N#CCCC(=O)CCCl,0.0

## C21H25N (±1.3 kJ/mol)

isomer,enthalpy above the lowest of these (kJ/mol)
C[C@@H](c1ccccc1)c1cccc2c1CC[C@H]1CCNC[C@H]21,0.0
C[C@@H](c1ccccc1)c1cccc2c1CC[C@H]1CCNC[C@@H]21,2.4
C[C@@H](c1ccccc1)c1cccc2c1CC[C@@H]1CCNC[C@@H]21,5.8
C[C@@H](c1ccccc1)c1cccc2c1CC[C@@H]1CCNC[C@H]21,2.3

## C11H10F3NO3 (±3 kJ/mol)

isomer,enthalpy above the lowest of these (kJ/mol)
COC(=O)c1cccc(C(=O)NCC(F)(F)F)c1,0.0
CC(=O)O/C(Cc1ccc(C(F)(F)F)cc1)=N\O,187.0
CC(=O)Oc1cccc(NC(=O)CC(F)(F)F)c1,3.3
COc1ccc(/C=N/OC(=O)CC(F)(F)F)cc1,245.8